Bond lengths and angles (calculated, gas phase, atoms numbered as in the SMILES, hydrogens last):

C=Cc1cccc(C(=O)OCC(=O)O)c1:

| bond | length (Å) |
| --- | --- |
| C1=C2 | 1.336 |
| C2-C3 | 1.469 |
| C3:C4 | 1.401 |
| C4:C5 | 1.386 |
| C5:C6 | 1.391 |
| C6:C7 | 1.392 |
| C7-C8 | 1.482 |
| C8=O9 | 1.204 |
| C8-O10 | 1.353 |
| O10-C11 | 1.412 |
| C11-C12 | 1.511 |
| C12=O13 | 1.197 |
| C12-O14 | 1.345 |
| C7:C15 | 1.393 |
| C15:C3 | 1.393 |
| C1-H16 | 1.079 |
| C1-H17 | 1.081 |
| C2-H18 | 1.084 |
| C4-H19 | 1.081 |
| C5-H20 | 1.081 |
| C6-H21 | 1.079 |
| C11-H22 | 1.088 |
| C11-H23 | 1.087 |
| O14-H24 | 0.965 |
| C15-H25 | 1.082 |

| angle | value (degrees) |
| --- | --- |
| C1-C2-C3 | 126.5 |
| C2-C3-C4 | 123.0 |
| C2-C3-C15 | 118.8 |
| C4-C3-C15 | 118.2 |
| C3-C4-C5 | 120.9 |
| C4-C5-C6 | 120.5 |
| C5-C6-C7 | 119.1 |
| C6-C7-C8 | 122.2 |
| C6-C7-C15 | 120.3 |
| C8-C7-C15 | 117.6 |
| C7-C8-O9 | 125.0 |
| C7-C8-O10 | 112.4 |
| O9-C8-O10 | 122.6 |
| C8-O10-C11 | 113.9 |

CC(=O)N[C@@]1(S(N)(=O)=O)C[C@@H](Br)CC[C@H](CO)[C@]1(C)C(F)F:

| bond | length (Å) |
| --- | --- |
| C1-C2 | 1.509 |
| C2=O3 | 1.222 |
| C2-N4 | 1.359 |
| N4-C5 | 1.466 |
| C5-S6 | 1.852 |
| S6-N7 | 1.634 |
| S6=O8 | 1.432 |
| S6=O9 | 1.427 |
| C5-C10 | 1.554 |
| C10-C11 | 1.527 |
| C11-Br12 | 1.964 |
| C11-C13 | 1.514 |
| C13-C14 | 1.526 |
| C14-C15 | 1.542 |
| C15-C16 | 1.538 |
| C16-O17 | 1.416 |
| C15-C18 | 1.578 |
| C18-C19 | 1.537 |
| C18-C20 | 1.540 |
| C20-F21 | 1.369 |
| C20-F22 | 1.359 |
| C18-C5 | 1.597 |
| C1-H23 | 1.090 |
| C1-H24 | 1.085 |
| C1-H25 | 1.088 |
| N4-H26 | 1.007 |
| N7-H27 | 1.009 |
| N7-H28 | 1.010 |
| C10-H29 | 1.090 |
| C10-H30 | 1.088 |
| C11-H31 | 1.085 |
| C13-H32 | 1.093 |
| C13-H33 | 1.090 |
| C14-H34 | 1.091 |
| C14-H35 | 1.088 |
| C15-H36 | 1.088 |
| C16-H37 | 1.088 |
| C16-H38 | 1.094 |
| O17-H39 | 0.963 |
| C19-H40 | 1.087 |
| C19-H41 | 1.081 |
| C19-H42 | 1.086 |
| C20-H43 | 1.084 |

| angle | value (degrees) |
| --- | --- |
| C1-C2-O3 | 121.9 |
| C1-C2-N4 | 114.0 |
| O3-C2-N4 | 124.2 |
| C2-N4-C5 | 127.6 |
| N4-C5-S6 | 101.6 |
| N4-C5-C10 | 107.0 |
| N4-C5-C18 | 111.9 |
| S6-C5-C10 | 102.3 |
| S6-C5-C18 | 115.9 |
| C10-C5-C18 | 116.5 |
| C5-S6-N7 | 105.7 |
| C5-S6-O8 | 106.3 |
| C5-S6-O9 | 107.0 |
| N7-S6-O8 | 103.9 |